**Molecules heated until they break, 1.5 ps at each temperature, computed**

SMILES                                                              first breaks at (K)  bonds broken                pieces
O=C(OO[SiH3])N(C(=O)OO[SiH3])C(=O)OO[SiH3]                          3200                 C–N and 2 O–O               C2H3NO5Si, 2 SiH3O and CO2 (carbon dioxide)
C=CC(F)(F)C12CC3(C(F)(F)C=C)CC(C(F)(F)C=C)(C1)CC(C(F)(F)C=C)(C2)C3  4000                 7 C–C, 2 C–F and 2 C–H      C10H10F, C6H7F2, 2 C3H3F2 and HF
O=CC1CCC1S                                                          none up to 4000      none                        C5H8OS
ClC1COCCOC(Cl)CO1                                                   4000                 C–C, C–Cl, 2 C–H and 3 C–O  C2H3O, CHClO, CH2O, C2H2, HCl and H